## Interaction energies, computed (gas phase, molecules kept rigid in the shapes that they have in contact, zero with the same shapes far apart, ±0.4 kJ/mol)

### CS (methanethiol) and c1cnc[nH]1, S···H

distance (Å)  energy (kJ/mol)
2.10          -9
2.30          -18
2.50          -20
2.70          -19
2.90          -17
3.20          -13
3.50          -10
4.00          -6
4.50          -4
5.50          -2
6.50          -1
8.50          0

### C=CCC(=O)S and CO (methanol), S···O

distance (Å)  energy (kJ/mol)
2.89          -18
3.09          -32
3.29          -35
3.49          -33
3.69          -29
3.99          -22
4.29          -17
4.79          -10
5.29          -6
6.29          -2
7.29          -1
9.29          0

### SCC1CC1 and CF (fluoromethane), S···C

distance (Å)  energy (kJ/mol)
3.33          -6
3.53          -12
3.73          -13
3.93          -12
4.13          -11
4.43          -9
4.73          -7
5.23          -4
5.73          -3
6.73          -1
7.73          -1
9.73          0

### NC(N)=[NH2+] (guanidinium) and CP (methylphosphine), H···P

distance (Å)  energy (kJ/mol)
2.21          -46
2.41          -55
2.61          -57
2.81          -56
3.01          -52
3.31          -45
3.61          -38
4.11          -28
4.61          -21
5.61          -13
6.61          -8
8.61          -4

### [OH3+] (hydronium) and c1ccsc1 (thiophene), H···C

distance (Å)  energy (kJ/mol)
1.50          -76
1.70          -112
1.90          -120
2.10          -115
2.30          -104
2.60          -85
2.90          -68
3.40          -46
3.90          -32
4.90          -17
5.90          -10
7.90          -4

### C[C@@H](F)CO and NC=O (formamide), H···O

distance (Å)  energy (kJ/mol)
1.50          -14
1.70          -35
1.90          -40
2.10          -37
2.30          -32
2.60          -24
2.90          -17
3.40          -9
3.90          -5
4.90          -2
5.90          -1
7.90          0